Geometry and vibrations (calculated, isolated molecules, Å, at the energy minimum)

N#CCc1cccc(/C=C\S)c1, C10H9NS:

21
N#CCc1cccc(/C=C\S)c1 C10H9NS
S 0.280 -3.096 -1.457
C -0.549 2.077 0.334
H -0.515 -4.153 0.495
H 2.561 1.909 -0.069
N 2.411 0.486 -2.862
H -2.558 -0.299 1.676
C -0.750 -2.139 0.983
C -0.661 -0.692 0.751
H -0.514 3.144 0.160
H 0.134 -1.788 -1.694
C -1.700 0.140 1.185
H 1.280 -0.726 -0.164
H -1.213 -2.440 1.916
C 0.502 1.269 -0.082
C -0.377 -3.133 0.162
C 2.114 1.117 -1.939
C 0.446 -0.105 0.135
H 1.503 2.903 -1.057
C 1.713 1.878 -0.755
C -1.645 1.509 0.977
H -2.460 2.138 1.306

Vibrational wavenumbers, cm⁻¹: 24, 43, 62, 122, 164, 218, 237, 326, 348, 350, 413, 436, 466, 471, 546, 626, 667, 698, 710, 724, 765, 818, 902, 927, 943, 956, 958, 961, 996, 997, 1018, 1112, 1171, 1189, 1224, 1234, 1258, 1302, 1348, 1358, 1404, 1468, 1477, 1521, 1627, 1651, 1655, 2297, 2703, 3057, 3110, 3157, 3178, 3179, 3184, 3185, 3204
Zero-point energy: 100.3 kcal/mol
Entropy at 298.15 K (vibrations below 60 cm^-1 counted as 60): 445.2 J/(mol K)
Rotational constants (GHz): 0.932, 0.706, 0.422

C[S@](=O)C[P@H][N+](=O)[O-], C2H6NO3PS:

14
C[S@](=O)C[P@H][N+](=O)[O-] C2H6NO3PS
H -0.647 1.948 -1.201
H -0.962 -3.015 -0.030
H 0.469 -2.494 -0.958
H 0.480 -2.428 0.841
O 0.142 1.761 2.076
C -0.123 -2.325 -0.060
P 0.586 1.990 -0.523
C 0.779 0.190 -0.252
S -0.814 -0.670 -0.128
H 1.302 -0.222 -1.119
O -0.945 3.357 1.079
O -1.443 -0.522 -1.462
N -0.192 2.397 1.085
H 1.367 0.033 0.652

Vibrational wavenumbers, cm⁻¹: 39, 52, 68, 155, 215, 223, 272, 324, 358, 382, 432, 569, 620, 698, 723, 768, 840, 896, 914, 953, 969, 1098, 1142, 1194, 1334, 1352, 1387, 1453, 1474, 1561, 2448, 3042, 3043, 3129, 3150, 3159
Zero-point energy: 57.8 kcal/mol
Entropy at 298.15 K (vibrations below 60 cm^-1 counted as 60): 413.3 J/(mol K)
Rotational constants (GHz): 2.700, 0.865, 0.825

C[S@](=O)C[P@@H][N+](=O)[O-], C2H6NO3PS:

14
C[S@](=O)C[P@@H][N+](=O)[O-] C2H6NO3PS
S -0.433 0.803 1.502
C -1.392 -0.237 0.355
C 0.820 1.395 0.364
H 1.431 2.089 0.936
H 0.557 -1.721 0.599
H 1.436 0.559 0.037
H -1.728 0.352 -0.500
N 0.333 -1.026 -1.669
H 0.355 1.901 -0.479
O 0.251 -0.132 2.426
H -2.266 -0.541 0.933
O 1.396 -1.560 -1.949
O -0.192 -0.124 -2.308
P -0.568 -1.758 -0.247

Vibrational wavenumbers, cm⁻¹: 58, 62, 99, 169, 212, 259, 300, 322, 341, 426, 456, 574, 601, 685, 724, 762, 838, 890, 898, 949, 969, 1099, 1130, 1222, 1338, 1353, 1403, 1447, 1480, 1557, 2441, 3049, 3062, 3127, 3155, 3162
Zero-point energy: 58.1 kcal/mol
Entropy at 298.15 K (vibrations below 60 cm^-1 counted as 60): 406.7 J/(mol K)
Rotational constants (GHz): 2.460, 0.994, 0.896

CC(C)(c1cnns1)[Si](C)(C)C, C8H16N2SSi:

28
CC(C)(c1cnns1)[Si](C)(C)C C8H16N2SSi
H -2.256 0.595 -0.494
H 1.153 -2.063 -0.904
H -0.389 -2.620 -0.258
C -0.310 1.764 1.443
H -2.337 -1.107 -0.049
C -1.886 -0.399 -0.744
H -0.206 -0.886 3.329
S 1.745 0.216 -2.450
H -0.261 -2.187 2.146
Si 0.230 0.014 1.082
C 0.256 0.455 -1.662
H 0.005 2.046 2.449
C -0.356 -0.490 -0.673
H 2.578 0.602 0.515
H -1.139 2.138 -1.811
H 0.135 2.473 0.744
C 2.090 -0.102 1.189
C 0.072 -1.933 -0.968
H -2.234 -0.644 -1.750
C -0.211 1.673 -2.100
C -0.544 -1.149 2.325
H -1.394 1.876 1.396
N 1.674 1.687 -3.274
H -1.632 -1.087 2.318
H -0.243 -2.226 -1.972
N 0.595 2.323 -2.985
H 2.413 0.132 2.205
H 2.453 -1.103 0.952

Vibrational wavenumbers, cm⁻¹: 11, 42, 84, 148, 158, 161, 168, 182, 192, 213, 213, 223, 253, 258, 279, 294, 326, 332, 419, 490, 561, 600, 634, 653, 682, 698, 699, 720, 754, 766, 769, 854, 865, 866, 869, 883, 920, 966, 1027, 1088, 1136, 1159, 1187, 1240, 1289, 1291, 1298, 1301, 1313, 1401, 1421, 1457, 1460, 1461, 1470, 1470, 1479, 1493, 1496, 1501, 1514, 1518, 3021, 3026, 3029, 3029, 3030, 3092, 3099, 3106, 3107, 3109, 3110, 3115, 3118, 3119, 3119, 3243
Zero-point energy: 143.2 kcal/mol
Entropy at 298.15 K (vibrations below 60 cm^-1 counted as 60): 512.4 J/(mol K)
Rotational constants (GHz): 1.170, 0.513, 0.510

CC(=O)O[C@H](CBr)C(F)(F)F, C5H6BrF3O2:

17
CC(=O)O[C@H](CBr)C(F)(F)F C5H6BrF3O2
H -0.894 -0.317 -1.234
O 0.536 -1.946 -0.877
C 2.219 -1.474 0.781
F -3.040 0.603 -0.130
O 0.416 -0.044 0.336
H 2.986 -0.774 0.456
F -1.812 1.078 1.578
C 0.982 -1.234 -0.024
C -0.521 1.785 -0.872
C -0.722 0.364 -0.401
H 2.022 -1.291 1.834
H -0.244 2.435 -0.050
H 2.558 -2.491 0.623
C -1.925 0.265 0.526
F -2.075 -0.974 0.984
H -1.409 2.159 -1.371
Br 0.921 1.856 -2.158

Vibrational wavenumbers, cm⁻¹: 31, 54, 58, 81, 95, 120, 194, 204, 274, 315, 333, 460, 476, 561, 571, 594, 651, 666, 740, 831, 885, 953, 1008, 1058, 1072, 1143, 1172, 1216, 1238, 1246, 1280, 1315, 1375, 1411, 1417, 1480, 1481, 1487, 1828, 3068, 3108, 3116, 3146, 3187, 3187
Zero-point energy: 71.7 kcal/mol
Entropy at 298.15 K (vibrations below 60 cm^-1 counted as 60): 465.8 J/(mol K)
Rotational constants (GHz): 0.911, 0.565, 0.401